Geometry, calculated (isolated molecules, Å, at the energy minimum):

**c1c(O[C@@H]2CCN2)[nH]c2nnc3c(c12)CCCC3, C13H16N4O**

Rotational constants (GHz): 1.185, 0.216, 0.196

34
c1c(O[C@@H]2CCN2)[nH]c2nnc3c(c12)CCCC3 C13H16N4O
C 0.2998 -0.9738 -1.1047
C 0.9044 0.0644 -1.7649
O 1.7620 -0.0244 -2.8017
C 2.9176 0.7929 -2.7659
C 3.7362 0.9021 -1.4730
C 3.8305 2.4055 -1.7952
N 2.6924 2.2408 -2.7394
N 0.4749 1.2759 -1.2879
C -0.4250 1.0351 -0.2775
N -1.0272 1.9670 0.4368
N -1.8652 1.5406 1.3755
C -2.0762 0.2236 1.5646
C -1.4571 -0.7946 0.8305
C -0.5679 -0.3646 -0.1463
C -1.7122 -2.2537 1.0912
C -2.9527 -2.4863 1.9450
C -2.9540 -1.5358 3.1350
C -3.0696 -0.0960 2.6522
H 0.4658 -2.0180 -1.2987
H 3.4953 0.4471 -3.6219
H 4.6574 0.3315 -1.4308
H 3.1290 0.7017 -0.5937
H 4.7676 2.6660 -2.2871
H 3.6345 3.1056 -0.9872
H 2.7739 2.7110 -3.6304
H 0.8311 2.1591 -1.6175
H -1.7911 -2.7784 0.1369
H -0.8369 -2.6710 1.5992
H -3.8492 -2.3077 1.3454
H -2.9864 -3.5260 2.2714
H -3.7742 -1.7669 3.8148
H -2.0243 -1.6631 3.6970
H -2.9263 0.6143 3.4653
H -4.0770 0.0764 2.2632

**c1c2c(cc3c1CC3)CCC2, C11H12**

Rotational constants (GHz): 3.038, 0.790, 0.643

23
c1c2c(cc3c1CC3)CCC2 C11H12
C 0.1584 0.9153 1.1895
C -0.1416 -0.4219 0.9244
C -0.1427 -0.9438 -0.3776
C 0.1544 -0.1588 -1.4930
C 0.4471 1.1667 -1.2168
C 0.4507 1.6834 0.0744
C 0.8287 3.0797 -0.3876
C 0.8178 2.4968 -1.8482
C -0.4739 -2.4154 -0.3431
C -1.1204 -2.5928 1.0402
C -0.4712 -1.5096 1.9166
H 0.1532 1.3057 2.1991
H 0.1463 -0.5720 -2.4933
H 0.0865 3.8546 -0.2031
H 1.8034 3.4311 -0.0530
H 0.0621 2.9313 -2.5005
H 1.7827 2.5230 -2.3520
H 0.4434 -3.0061 -0.4195
H -1.1271 -2.7234 -1.1586
H -2.1899 -2.3940 0.9618
H -0.9941 -3.5962 1.4424
H -1.1217 -1.1691 2.7214
H 0.4477 -1.8844 2.3766

**c1c2c(cc3c1CCCC3)CCCCC2, C15H20**

Rotational constants (GHz): 1.501, 0.344, 0.296

35
c1c2c(cc3c1CCCC3)CCCCC2 C15H20
C 0.5866 -0.2560 1.2872
C 1.0346 0.5592 0.2553
C 0.1266 0.9325 -0.7485
C -1.1800 0.4676 -0.6690
C -1.6292 -0.3527 0.3689
C -0.7289 -0.7196 1.3680
C -1.1508 -1.5722 2.5410
C -2.4551 -2.3155 2.2866
C -3.4994 -1.3537 1.7359
C -3.0593 -0.8384 0.3725
C 0.5428 1.8079 -1.8998
C 1.6007 1.1824 -2.8151
C 3.0229 1.2531 -2.2704
C 3.2696 0.4922 -0.9726
C 2.4692 1.0132 0.2259
H 1.2861 -0.5434 2.0654
H -1.8843 0.7580 -1.4418
H -1.2767 -0.9260 3.4156
H -0.3491 -2.2704 2.7877
H -2.2880 -3.1157 1.5602
H -2.8029 -2.7840 3.2079
H -4.4727 -1.8387 1.6545
H -3.6133 -0.5147 2.4281
H -3.7143 -0.0344 0.0326
H -3.1573 -1.6462 -0.3596
H 0.9246 2.7629 -1.5236
H -0.3463 2.0398 -2.4873
H 1.3296 0.1423 -3.0147
H 1.5782 1.7032 -3.7747
H 3.7097 0.8793 -3.0328
H 3.2821 2.3050 -2.1110
H 3.0485 -0.5689 -1.1148
H 4.3331 0.5629 -0.7343
H 2.5139 2.1074 0.2290
H 2.9486 0.6814 1.1477